**Bond lengths and angles (calculated, isolated molecules, atoms numbered as in the SMILES, hydrogens last)**

**C=C(CCC[C@@H]1CC[C@H](C(C)(C)C)N1)c1cc(CN)no1**

| bond | length (Å) |
| --- | --- |
| C1=C2 | 1.339 |
| C2-C3 | 1.504 |
| C3-C4 | 1.533 |
| C4-C5 | 1.522 |
| C5-C6 | 1.516 |
| C6-C7 | 1.525 |
| C7-C8 | 1.539 |
| C8-C9 | 1.544 |
| C9-C10 | 1.536 |
| C10-C11 | 1.527 |
| C10-C12 | 1.527 |
| C10-C13 | 1.529 |
| C9-N14 | 1.466 |
| C2-C15 | 1.459 |
| C15:C16 | 1.361 |
| C16:C17 | 1.420 |
| C17-C18 | 1.492 |
| C18-N19 | 1.463 |
| C17:N20 | 1.309 |
| N20:O21 | 1.392 |
| N14-C6 | 1.462 |
| O21:C15 | 1.350 |
| C1-H22 | 1.080 |
| C1-H23 | 1.081 |
| C3-H24 | 1.091 |
| C3-H25 | 1.092 |
| C4-H26 | 1.092 |
| C4-H27 | 1.093 |
| C5-H28 | 1.094 |
| C5-H29 | 1.093 |
| C6-H30 | 1.104 |
| C7-H31 | 1.091 |
| C7-H32 | 1.088 |
| C8-H33 | 1.088 |
| C8-H34 | 1.089 |
| C9-H35 | 1.102 |
| C11-H36 | 1.091 |
| C11-H37 | 1.092 |
| C11-H38 | 1.090 |
| C12-H39 | 1.091 |
| C12-H40 | 1.089 |
| C12-H41 | 1.090 |
| C13-H42 | 1.091 |
| C13-H43 | 1.092 |
| C13-H44 | 1.091 |
| N14-H45 | 1.011 |
| C16-H46 | 1.074 |
| C18-H47 | 1.093 |
| C18-H48 | 1.090 |
| N19-H49 | 1.012 |
| N19-H50 | 1.011 |

| angle | value (degrees) |
| --- | --- |
| C1-C2-C3 | 122.9 |
| C1-C2-C15 | 120.7 |
| C3-C2-C15 | 116.4 |
| C2-C3-C4 | 113.6 |
| C3-C4-C5 | 113.0 |
| C4-C5-C6 | 113.1 |
| C5-C6-C7 | 114.4 |
| C5-C6-N14 | 112.4 |
| C7-C6-N14 | 101.5 |
| C6-C7-C8 | 104.3 |
| C7-C8-C9 | 105.1 |
| C8-C9-C10 | 116.2 |
| C8-C9-N14 | 103.4 |
| C10-C9-N14 | 112.7 |

**CP(C)C/C=C/c1ccco1**

| bond | length (Å) |
| --- | --- |
| C1-P2 | 1.835 |
| P2-C3 | 1.837 |
| P2-C4 | 1.855 |
| C4-C5 | 1.490 |
| C5=C6 | 1.340 |
| C6-C7 | 1.444 |
| C7:C8 | 1.364 |
| C8:C9 | 1.430 |
| C9:C10 | 1.355 |
| C10:O11 | 1.360 |
| O11:C7 | 1.364 |
| C1-H12 | 1.089 |
| C1-H13 | 1.089 |
| C1-H14 | 1.092 |
| C3-H15 | 1.091 |
| C3-H16 | 1.089 |
| C3-H17 | 1.090 |
| C4-H18 | 1.093 |
| C4-H19 | 1.094 |
| C5-H20 | 1.084 |
| C6-H21 | 1.084 |
| C8-H22 | 1.076 |
| C9-H23 | 1.075 |
| C10-H24 | 1.074 |

| angle | value (degrees) |
| --- | --- |
| C1-P2-C3 | 99.1 |
| C1-P2-C4 | 98.9 |
| C3-P2-C4 | 98.3 |
| P2-C4-C5 | 111.3 |
| C4-C5-C6 | 123.8 |
| C5-C6-C7 | 124.9 |
| C6-C7-C8 | 131.8 |
| C6-C7-O11 | 118.4 |
| C8-C7-O11 | 109.8 |
| C7-C8-C9 | 106.5 |
| C8-C9-C10 | 105.9 |
| C9-C10-O11 | 110.8 |
| C10-O11-C7 | 107.0 |

**CP(C)C/C=C\c1ccco1**

| bond | length (Å) |
| --- | --- |
| C1-P2 | 1.839 |
| P2-C3 | 1.834 |
| P2-C4 | 1.864 |
| C4-C5 | 1.489 |
| C5=C6 | 1.345 |
| C6-C7 | 1.444 |
| C7:C8 | 1.365 |
| C8:C9 | 1.427 |
| C9:C10 | 1.355 |
| C10:O11 | 1.360 |
| O11:C7 | 1.366 |
| C1-H12 | 1.090 |
| C1-H13 | 1.090 |
| C1-H14 | 1.090 |
| C3-H15 | 1.091 |
| C3-H16 | 1.089 |
| C3-H17 | 1.090 |
| C4-H18 | 1.087 |
| C4-H19 | 1.092 |
| C5-H20 | 1.084 |
| C6-H21 | 1.083 |
| C8-H22 | 1.076 |
| C9-H23 | 1.075 |
| C10-H24 | 1.074 |

| angle | value (degrees) |
| --- | --- |
| C1-P2-C3 | 98.8 |
| C1-P2-C4 | 100.8 |
| C3-P2-C4 | 101.2 |
| P2-C4-C5 | 115.5 |
| C4-C5-C6 | 128.3 |
| C5-C6-C7 | 129.4 |
| C6-C7-C8 | 129.9 |
| C6-C7-O11 | 120.6 |
| C8-C7-O11 | 109.5 |
| C7-C8-C9 | 106.8 |
| C8-C9-C10 | 105.9 |
| C9-C10-O11 | 110.7 |
| C10-O11-C7 | 107.1 |

**N[C@@H]1[C@H](C(=O)Oc2c[nH]nn2)O[C@]2(B(O)O)NNC[C@@H]12**

| bond | length (Å) |
| --- | --- |
| N1-C2 | 1.451 |
| C2-C3 | 1.581 |
| C3-C4 | 1.514 |
| C4=O5 | 1.201 |
| C4-O6 | 1.348 |
| O6-C7 | 1.364 |
| C7:C8 | 1.373 |
| C8:N9 | 1.353 |
| N9:N10 | 1.336 |
| N10:N11 | 1.303 |
| C3-O12 | 1.437 |
| O12-C13 | 1.437 |
| C13-B14 | 1.604 |
| B14-O15 | 1.356 |
| B14-O16 | 1.361 |
| C13-N17 | 1.465 |
| N17-N18 | 1.464 |
| N18-C19 | 1.513 |
| C19-C20 | 1.508 |
| C20-C2 | 1.511 |
| N11:C7 | 1.350 |
| C20-C13 | 1.509 |
| N1-H21 | 1.012 |
| N1-H22 | 1.009 |
| C2-H23 | 1.091 |
| C3-H24 | 1.089 |
| C8-H25 | 1.070 |
| N9-H26 | 1.004 |
| O15-H27 | 0.963 |
| O16-H28 | 0.961 |
| N17-H29 | 1.017 |
| N18-H30 | 1.010 |
| C19-H31 | 1.089 |
| C19-H32 | 1.087 |
| C20-H33 | 1.097 |

| angle | value (degrees) |
| --- | --- |
| N1-C2-C3 | 111.0 |
| N1-C2-C20 | 119.9 |
| C3-C2-C20 | 98.2 |
| C2-C3-C4 | 109.7 |
| C2-C3-O12 | 108.4 |
| C4-C3-O12 | 108.3 |
| C3-C4-O5 | 124.9 |
| C3-C4-O6 | 110.2 |
| O5-C4-O6 | 124.8 |
| C4-O6-C7 | 119.2 |
| O6-C7-C8 | 132.9 |
| O6-C7-N11 | 116.8 |
| C8-C7-N11 | 110.3 |
| C7-C8-N9 | 102.0 |

**N[C@H]1[C@@H](C(=O)Oc2c[nH]nn2)O[C@@]2(B(O)O)NNC[C@@H]12**

| bond | length (Å) |
| --- | --- |
| N1-C2 | 1.445 |
| C2-C3 | 1.556 |
| C3-C4 | 1.516 |
| C4=O5 | 1.200 |
| C4-O6 | 1.355 |
| O6-C7 | 1.365 |
| C7:C8 | 1.373 |
| C8:N9 | 1.353 |
| N9:N10 | 1.335 |
| N10:N11 | 1.304 |
| C3-O12 | 1.404 |
| O12-C13 | 1.439 |
| C13-B14 | 1.595 |
| B14-O15 | 1.353 |
| B14-O16 | 1.358 |
| C13-N17 | 1.490 |
| N17-N18 | 1.435 |
| N18-C19 | 1.465 |
| C19-C20 | 1.534 |
| C20-C2 | 1.529 |
| N11:C7 | 1.349 |
| C20-C13 | 1.541 |
| N1-H21 | 1.011 |
| N1-H22 | 1.011 |
| C2-H23 | 1.090 |
| C3-H24 | 1.090 |
| C8-H25 | 1.070 |
| N9-H26 | 1.004 |
| O15-H27 | 0.970 |
| O16-H28 | 0.959 |
| N17-H29 | 1.015 |
| N18-H30 | 1.013 |
| C19-H31 | 1.091 |
| C19-H32 | 1.088 |
| C20-H33 | 1.089 |

| angle | value (degrees) |
| --- | --- |
| N1-C2-C3 | 120.1 |
| N1-C2-C20 | 113.2 |
| C3-C2-C20 | 102.4 |
| C2-C3-C4 | 114.1 |
| C2-C3-O12 | 105.1 |
| C4-C3-O12 | 111.4 |
| C3-C4-O5 | 126.9 |
| C3-C4-O6 | 109.1 |
| O5-C4-O6 | 124.1 |
| C4-O6-C7 | 119.4 |
| O6-C7-C8 | 133.0 |
| O6-C7-N11 | 116.8 |
| C8-C7-N11 | 110.3 |
| C7-C8-N9 | 102.0 |

**NC(=O)[C@@H]1CN[C@@H](/C=N/O)[C@H]2c3ccnnc3C[C@@H]21**

| bond | length (Å) |
| --- | --- |
| N1-C2 | 1.355 |
| C2=O3 | 1.219 |
| C2-C4 | 1.524 |
| C4-C5 | 1.532 |
| C5-N6 | 1.474 |
| N6-C7 | 1.466 |
| C7-C8 | 1.508 |
| C8=N9 | 1.272 |
| N9-O10 | 1.399 |
| C7-C11 | 1.524 |
| C11-C12 | 1.501 |
| C12:C13 | 1.370 |
| C13:C14 | 1.402 |
| C14:N15 | 1.327 |
| N15:N16 | 1.343 |
| N16:C17 | 1.320 |
| C17-C18 | 1.508 |
| C18-C19 | 1.533 |
| C19-C4 | 1.528 |
| C19-C11 | 1.536 |
| C17:C12 | 1.407 |
| N1-H20 | 1.004 |
| N1-H21 | 1.010 |
| C4-H22 | 1.091 |
| C5-H23 | 1.094 |
| C5-H24 | 1.090 |
| N6-H25 | 1.012 |
| C7-H26 | 1.095 |
| C8-H27 | 1.089 |
| O10-H28 | 0.960 |
| C11-H29 | 1.096 |
| C13-H30 | 1.082 |
| C14-H31 | 1.081 |
| C18-H32 | 1.092 |
| C18-H33 | 1.087 |
| C19-H34 | 1.098 |

| angle | value (degrees) |
| --- | --- |
| N1-C2-O3 | 123.0 |
| N1-C2-C4 | 116.4 |
| O3-C2-C4 | 120.6 |
| C2-C4-C5 | 115.9 |
| C2-C4-C19 | 111.8 |
| C5-C4-C19 | 106.5 |
| C4-C5-N6 | 112.1 |
| C5-N6-C7 | 114.7 |
| N6-C7-C8 | 115.1 |
| N6-C7-C11 | 106.7 |
| C8-C7-C11 | 112.2 |
| C7-C8-N9 | 119.7 |
| C8-N9-O10 | 110.9 |
| C7-C11-C12 | 121.4 |